# Bonds broken and formed, computed (gas phase, 298.15 K, bond dissociation enthalpies in kJ/mol, machine-learned potential, ±2 kJ/mol)

CC(CN)CC(F)(F)F + [H][H] (hydrogen) → FC(F)F (fluoroform) + CC(C)CN
Broken: C-C in CC(CN)CC(F)(F)F 425.3, H-H in [H][H] (hydrogen) 435.4
Formed: C-H in FC(F)F (fluoroform) 446.1, C-H in CC(C)CN 424.9
ΔH = 860.7 - 871.0 = -10.3 kJ/mol

CCC(Cl)C(=O)OC + O (water) → CO (methanol) + COC(=O)C(C)Cl
Broken: C-C in CCC(Cl)C(=O)OC 376.6, O-H in O (water) 496.4
Formed: C-O in CO (methanol) 384.1, C-H in COC(=O)C(C)Cl 425.5
ΔH = 873.0 - 809.6 = 63.4 kJ/mol

FC(F)C1CN1 + N (ammonia) → NC(F)F + C1CN1
Broken: C-C in FC(F)C1CN1 423.2, N-H in N (ammonia) 448.6
Formed: C-N in NC(F)F 418.8, C-H in C1CN1 438.6
ΔH = 871.8 - 857.4 = 14.4 kJ/mol